# Computed geometry (isolated molecules, Å, at the energy minimum)

## CC(C)CC(=O)/C=C(\O)CCl, C8H13ClO2

24
C8H13ClO2
C -1.7546 1.1163 -0.5277
Cl 4.4730 -1.5050 0.0645
C -2.1895 2.0702 -1.6330
H 2.1563 -0.3762 -0.5028
O 1.0612 -2.7563 1.5394
C 3.2870 -2.4763 0.9493
C -1.7314 1.8274 0.8198
C 1.8739 -1.9997 0.8121
H 3.3531 -3.4984 0.5856
C 1.4464 -0.9534 0.0648
H -0.3765 0.1367 -1.8776
H -1.0160 2.6527 0.8014
H 0.1515 -2.3786 1.3977
C -0.3881 0.5293 -0.8548
H 0.3821 1.3052 -0.8236
H -2.7113 2.2424 1.0538
H -1.4801 2.8945 -1.7322
C 0.0379 -0.6133 0.0331
H 3.5611 -2.4648 2.0008
O -0.7984 -1.2530 0.6847
H -2.2514 1.5631 -2.5961
H -2.4664 0.2909 -0.4702
H -1.4530 1.1478 1.6233
H -3.1668 2.4982 -1.4125

Rotational constants (GHz): 1.867, 0.378, 0.334

## OC[C@H]1CC[C@H]([C@](O)(NO)OC(F)(F)F)N[C@@H]1Cl, C8H14ClF3N2O4

32
C8H14ClF3N2O4
H 0.7911 2.3843 -0.0271
C 0.0377 1.9746 0.6427
C -1.7195 3.3641 -0.5304
F 0.9685 -4.2486 -1.8277
O 1.2458 -2.4883 -0.6327
C 1.0577 -1.5889 0.4909
F 0.8763 -4.4819 0.3071
O 2.7165 -2.4281 1.8781
H -2.6917 3.3026 -1.0289
N 0.4631 0.6597 1.0754
C -0.8360 -0.4067 -0.7512
F -0.7371 -3.5258 -0.7421
H -0.7572 -1.0709 -1.6103
H -0.2055 0.3066 1.7550
H -1.5537 -0.8488 -0.0562
H -2.2946 0.9173 -1.6375
C 0.5100 -0.2750 -0.0523
H 1.2526 0.0997 -0.7618
C 0.5886 -3.6534 -0.7049
Cl 0.0237 3.0353 2.0856
H -0.8760 4.7317 -1.6378
O 0.1914 -2.1029 1.4283
H 3.3718 -2.9209 1.3784
H -2.0684 1.6657 0.6993
C -1.2989 0.9763 -1.1958
C -1.3263 1.9833 -0.0409
O -0.7186 3.8082 -1.4400
H -1.8028 4.0484 0.3151
H -0.6299 1.3551 -1.9714
H 0.7196 -2.6879 1.9892
N 2.3883 -1.3480 0.9979
H 2.3136 -0.5371 1.6060

Rotational constants (GHz): 0.713, 0.200, 0.171